Calculated positions (nm), relaxed molecules. Atoms in the order of the SMILES, hydrogens last

CC#Cc1cccc(CSC)c1

| atom | x (nm) | y (nm) | z (nm) |
| --- | --- | --- | --- |
| C1 | 0.3826 | -0.1941 | 0.2117 |
| C2 | 0.2816 | -0.1405 | 0.1211 |
| C3 | 0.1979 | -0.0967 | 0.0457 |
| C4 | 0.0985 | -0.0446 | -0.0430 |
| C5 | 0.1349 | 0.0120 | -0.1653 |
| C6 | 0.0371 | 0.0627 | -0.2502 |
| C7 | -0.0968 | 0.0575 | -0.2141 |
| C8 | -0.1350 | 0.0007 | -0.0925 |
| C9 | -0.2794 | -0.0034 | -0.0520 |
| S10 | -0.3478 | 0.1596 | -0.0123 |
| C11 | -0.2398 | 0.2034 | 0.1248 |
| C12 | -0.0370 | -0.0499 | -0.0079 |
| H13 | 0.3546 | -0.1762 | 0.3153 |
| H14 | 0.3940 | -0.3014 | 0.1976 |
| H15 | 0.4792 | -0.1471 | 0.1940 |
| H16 | 0.2392 | 0.0161 | -0.1928 |
| H17 | 0.0658 | 0.1061 | -0.3449 |
| H18 | -0.1725 | 0.0985 | -0.2797 |
| H19 | -0.2935 | -0.0698 | 0.0333 |
| H20 | -0.3415 | -0.0403 | -0.1337 |
| H21 | -0.2711 | 0.3015 | 0.1595 |
| H22 | -0.1360 | 0.2082 | 0.0925 |
| H23 | -0.2499 | 0.1319 | 0.2062 |
| H24 | -0.0651 | -0.0943 | 0.0867 |

Bonds of each atom but hydrogen, with their lengths:
C1: C2 0.1459, H13 0.1088, H14 0.1088, H15 0.1089
C2: C1 0.1459, C3 0.1209
C3: C2 0.1209, C4 0.1430
C4: C3 0.1430, C5 0.1396, C12 0.1401
C5: C4 0.1396, C6 0.1391, H16 0.1079
C6: C5 0.1391, C7 0.1388, H17 0.1081
C7: C6 0.1388, C8 0.1395, H18 0.1082
C8: C7 0.1395, C9 0.1500, C12 0.1390
C9: C8 0.1500, S10 0.1812, H19 0.1090, H20 0.1091
S10: C9 0.1812, C11 0.1799
C11: S10 0.1799, H21 0.1087, H22 0.1088, H23 0.1088
C12: C4 0.1401, C8 0.1390, H24 0.1082

Nc1ccc([C@H](C[N+](=O)[O-])N=O)cc1

| atom | x (nm) | y (nm) | z (nm) |
| --- | --- | --- | --- |
| N1 | -0.4086 | 0.0125 | -0.0386 |
| C2 | -0.2700 | 0.0031 | -0.0400 |
| C3 | -0.2072 | -0.1195 | -0.0629 |
| C4 | -0.0690 | -0.1296 | -0.0585 |
| C5 | 0.0102 | -0.0186 | -0.0305 |
| C6 | 0.1601 | -0.0299 | -0.0239 |
| C7 | 0.2120 | 0.0009 | 0.1145 |
| N8 | 0.3599 | -0.0198 | 0.1270 |
| O9 | 0.4137 | -0.0970 | 0.0491 |
| O10 | 0.4157 | 0.0396 | 0.2175 |
| N11 | 0.2156 | 0.0618 | -0.1300 |
| O12 | 0.2812 | 0.1528 | -0.0859 |
| C13 | -0.0527 | 0.1040 | -0.0083 |
| C14 | -0.1908 | 0.1150 | -0.0127 |
| H15 | -0.4452 | 0.1045 | -0.0562 |
| H16 | -0.4565 | -0.0578 | -0.0922 |
| H17 | -0.2671 | -0.2072 | -0.0839 |
| H18 | -0.0220 | -0.2253 | -0.0771 |
| H19 | 0.1911 | -0.1293 | -0.0558 |
| H20 | 0.1672 | -0.0668 | 0.1870 |
| H21 | 0.1940 | 0.1033 | 0.1449 |
| H22 | 0.0063 | 0.1925 | 0.0118 |
| H23 | -0.2380 | 0.2108 | 0.0049 |

Bonds of each atom but hydrogen, with their lengths:
N1: C2 0.1389, H15 0.1006, H16 0.1005
C2: N1 0.1389, C3 0.1396, C14 0.1398
C3: C2 0.1396, C4 0.1386, H17 0.1083
C4: C3 0.1386, C5 0.1392, H18 0.1082
C5: C4 0.1392, C6 0.1505, C13 0.1396
C6: C5 0.1505, C7 0.1510, N11 0.1508, H19 0.1089
C7: C6 0.1510, N8 0.1499, H20 0.1088, H21 0.1083
N8: C7 0.1499, O9 0.1222, O10 0.1218
O9: N8 0.1222
O10: N8 0.1218
N11: C6 0.1508, O12 0.1205
O12: N11 0.1205
C13: C5 0.1396, C14 0.1386, H22 0.1082
C14: C2 0.1398, C13 0.1386, H23 0.1082

C6 [C@H]: H19, C7, N11 anticlockwise seen from C5